**Computed tautomeric equilibria (gas phase, 298.15 K, machine-learned potential, ±1.5 kJ/mol)**

tautomer A: tautomer B | ΔH (A to B) (kJ/mol) | ΔG (A to B) (kJ/mol)
- O=CC=C(O)[N+](=O)[O-]: O=CCC(=O)[N+](=O)[O-] | -3.3 | -9.2
- O=C(C=CO)[N+](=O)[O-]: O=CCC(=O)[N+](=O)[O-] | 18.4 | 13.7